# Enthalpies of homolysis of CC(C)COC(=O)NC[N+](=O)[O-], calculated (gas phase, 298.15 K, ±2 kJ/mol)

{"bond": "N-H", "radicals_formed": "CC(C)COC(=O)[N]C[N+](=O)[O-] + hydrogen atom ([H])", "enthalpy_of_homolysis_kj_per_mol": 468}
{"bond": "C-O", "radicals_formed": "CC(C)C[O] + O=[C]NC[N+](=O)[O-]", "enthalpy_of_homolysis_kj_per_mol": 430}
{"bond": "C-H", "radicals_formed": "[CH2]C(C)COC(=O)NC[N+](=O)[O-] + hydrogen atom ([H])", "enthalpy_of_homolysis_kj_per_mol": 427}
{"bond": "C-N", "radicals_formed": "CC(C)CO[C]=O + [NH]C[N+](=O)[O-]", "enthalpy_of_homolysis_kj_per_mol": 424}
{"bond": "C-H", "radicals_formed": "CC(C)[CH]OC(=O)NC[N+](=O)[O-] + hydrogen atom ([H])", "enthalpy_of_homolysis_kj_per_mol": 415}
{"bond": "C-N", "radicals_formed": "CC(C)COC([NH])=O + [CH2][N+](=O)[O-]", "enthalpy_of_homolysis_kj_per_mol": 409}
{"bond": "C-H", "radicals_formed": "C[C](C)COC(=O)NC[N+](=O)[O-] + hydrogen atom ([H])", "enthalpy_of_homolysis_kj_per_mol": 405}
{"bond": "C-O", "radicals_formed": "[CH2]C(C)C + [O]C(=O)NC[N+](=O)[O-]", "enthalpy_of_homolysis_kj_per_mol": 391}
{"bond": "C-C", "radicals_formed": "isopropyl radical (C[CH]C) + [CH2]OC(=O)NC[N+](=O)[O-]", "enthalpy_of_homolysis_kj_per_mol": 375}
{"bond": "C-C", "radicals_formed": "methyl radical ([CH3]) + C[CH]COC(=O)NC[N+](=O)[O-]", "enthalpy_of_homolysis_kj_per_mol": 372}
{"bond": "C-H", "radicals_formed": "CC(C)COC(=O)N[CH][N+](=O)[O-] + hydrogen atom ([H])", "enthalpy_of_homolysis_kj_per_mol": 371}
{"bond": "C-N", "radicals_formed": "[CH2]NC(=O)OCC(C)C + O=[N+][O-]", "enthalpy_of_homolysis_kj_per_mol": 236}